Conformers (computed, isolated molecules, atoms numbered as in the SMILES, hydrogens last, from a machine-learned potential, ±0.4 kJ/mol)

**CP(C)[C@H]1CC[C@@H](O)CC1**

| conformer | shape | energy above the lowest (kJ/mol) |
| --- | --- | --- |
| 1 | C1-P2-C4-C5 169°; C6-C7-O8-H23 177°; P2 on C4 equatorial; O8 on C7 axial | 0.0 |
| 2 | C1-P2-C4-C5 169°; C6-C7-O8-H23 63°; P2 on C4 equatorial; O8 on C7 axial | 1.8 |
| 3 | C1-P2-C4-C5 -79°; C6-C7-O8-H23 -58°; P2 on C4 equatorial; O8 on C7 axial | 3.0 |
| 4 | C1-P2-C4-C5 -101°; C6-C7-O8-H23 -57°; P2 on C4 axial; O8 on C7 equatorial | 14.1 |
| 5 | C1-P2-C4-C5 -100°; C6-C7-O8-H23 63°; P2 on C4 axial; O8 on C7 equatorial | 15.8 |

**NC(=O)c1ncncc1/N=N/[C@@H]1CC[C@@H]2NCO[C@@H]2C1**

| conformer | shape | energy above the lowest (kJ/mol) |
| --- | --- | --- |
| 1 | H21-N1-C2-O3 170°; N1-C2-C4-N5 16°; C8-C9-N10-N11 58°; N10-N11-C12-C13 -102°; N11 on C12 equatorial; N16 on C15 axial; O18 on C19 equatorial | 0.0 |
| 2 | H21-N1-C2-O3 -8°; N1-C2-C4-N5 -16°; C8-C9-N10-N11 -56°; N10-N11-C12-C13 -137°; N11 on C12 equatorial; N16 on C15 axial; O18 on C19 equatorial | 1.0 |
| 3 | H21-N1-C2-O3 -169°; N1-C2-C4-N5 -17°; C8-C9-N10-N11 -52°; N10-N11-C12-C13 -129°; N11 on C12 equatorial; N16 on C15 axial; O18 on C19 equatorial | 1.1 |
| 4 | H21-N1-C2-O3 165°; N1-C2-C4-N5 26°; C8-C9-N10-N11 -127°; N10-N11-C12-C13 -125°; N11 on C12 equatorial; N16 on C15 axial; O18 on C19 equatorial | 3.5 |
| 5 | H21-N1-C2-O3 170°; N1-C2-C4-N5 17°; C8-C9-N10-N11 55°; N10-N11-C12-C13 -123° | 6.4 |

**NC(=O)c1ncncc1/N=N/[C@@H]1CC[C@H]2NCO[C@@H]2C1**

| conformer | shape | energy above the lowest (kJ/mol) |
| --- | --- | --- |
| 1 | H21-N1-C2-O3 171°; N1-C2-C4-N5 15°; C8-C9-N10-N11 58°; N10-N11-C12-C13 -100°; N11 on C12 equatorial; N16 on C15 equatorial; O18 on C19 equatorial | 0.0 |
| 2 | H21-N1-C2-O3 -7°; N1-C2-C4-N5 -16°; C8-C9-N10-N11 -55°; N10-N11-C12-C13 -134°; N11 on C12 equatorial; N16 on C15 equatorial; O18 on C19 equatorial | 1.3 |
| 3 | H21-N1-C2-O3 7°; N1-C2-C4-N5 14°; C8-C9-N10-N11 54°; N10-N11-C12-C13 7°; N11 on C12 equatorial; N16 on C15 equatorial; O18 on C19 equatorial | 4.0 |

**C=C[C@@H]1CC[C@@]2(C(C)=O)CCC[C@@H]12**

| conformer | shape | energy above the lowest (kJ/mol) |
| --- | --- | --- |
| 1 | C1-C2-C3-C4 -124°; C5-C6-C7-C8 179° | 0.0 |
| 2 | C1-C2-C3-C4 -123°; C5-C6-C7-C8 82° | 0.8 |
| 3 | C1-C2-C3-C4 112°; C5-C6-C7-C8 44° | 4.1 |
| 4 | C1-C2-C3-C4 131°; C5-C6-C7-C8 -179° | 4.9 |
| 5 | C1-C2-C3-C4 125°; C5-C6-C7-C8 80° | 6.6 |

**C=C[C@@H]1CC[C@]2(C(C)=O)CCC[C@@H]12**

| conformer | shape | energy above the lowest (kJ/mol) |
| --- | --- | --- |
| 1 | C1-C2-C3-C4 -123°; C5-C6-C7-C8 -59° | 0.0 |
| 2 | C1-C2-C3-C4 -121°; C5-C6-C7-C8 -78° | 0.0 |
| 3 | C1-C2-C3-C4 123°; C5-C6-C7-C8 -60° | 2.6 |
| 4 | C1-C2-C3-C4 -8°; C5-C6-C7-C8 -58° | 5.4 |
| 5 | C1-C2-C3-C4 118°; C5-C6-C7-C8 -157° | 7.7 |

**CN(CCN)N=O**

| conformer | shape | energy above the lowest (kJ/mol) |
| --- | --- | --- |
| 1 | C1-N2-C3-C4 97°; N2-C3-C4-N5 -66°; C3-C4-N5-H15 164°; C1-N2-N6-O7 -178° | 0.0 |
| 2 | C1-N2-C3-C4 57°; N2-C3-C4-N5 51°; C3-C4-N5-H15 59°; C1-N2-N6-O7 6° | 2.9 |
| 3 | C1-N2-C3-C4 68°; N2-C3-C4-N5 47°; C3-C4-N5-H15 54°; C1-N2-N6-O7 -171° | 3.7 |
| 4 | C1-N2-C3-C4 94°; N2-C3-C4-N5 177°; C3-C4-N5-H15 -63°; C1-N2-N6-O7 -178° | 4.2 |
| 5 | C1-N2-C3-C4 -72°; N2-C3-C4-N5 -66°; C3-C4-N5-H15 58°; C1-N2-N6-O7 4° | 5.5 |